Conformers, computed (gas phase, atoms numbered as in the SMILES, hydrogens last, machine-learned potential, ±0.1 kcal/mol)

CC(C)(c1sccc1/C=C\C=N/O)[C@@](C)(CNN)C[N+](=O)[O-]

conformer: shape, relative energy (kcal/mol)
1: C1-C2-C4-S5 32°; C7-C8-C9-C10 55°; C9-C10-C11-N12 -177°; C11-N12-O13-H34 -179°; C1-C2-C14-C15 164°, 0.00
2: C1-C2-C4-S5 23°; C7-C8-C9-C10 52°; C9-C10-C11-N12 -177°; C11-N12-O13-H34 -179°; C1-C2-C14-C15 -77°; hydrogen bond N17-H···O22 2.07 Å, 2.30
3: C1-C2-C4-S5 -142°; C7-C8-C9-C10 50°; C9-C10-C11-N12 -176°; C11-N12-O13-H34 -178°; C1-C2-C14-C15 -50°, 2.62
4: C1-C2-C4-S5 27°; C7-C8-C9-C10 31°; C9-C10-C11-N12 48°; C11-N12-O13-H34 -179°; C1-C2-C14-C15 70°, 3.76
5: C1-C2-C4-S5 36°; C7-C8-C9-C10 48°; C9-C10-C11-N12 -177°; C11-N12-O13-H34 -179°; C1-C2-C14-C15 69°, 4.89

CC(C)(c1sccc1/C=C\C=N\O)[C@@](C)(CNN)C[N+](=O)[O-]

1: C1-C2-C4-S5 32°; C7-C8-C9-C10 58°; C9-C10-C11-N12 -179°; C11-N12-O13-H34 180°; C1-C2-C14-C15 162°, 0.00
2: C1-C2-C4-S5 41°; C7-C8-C9-C10 59°; C9-C10-C11-N12 170°; C11-N12-O13-H34 19°; C1-C2-C14-C15 75°, 2.97
3: C1-C2-C4-S5 145°; C7-C8-C9-C10 52°; C9-C10-C11-N12 -177°; C11-N12-O13-H34 180°; C1-C2-C14-C15 48°, 3.11
4: C1-C2-C4-S5 32°; C7-C8-C9-C10 63°; C9-C10-C11-N12 176°; C11-N12-O13-H34 -177°; C1-C2-C14-C15 47°, 3.38
5: C1-C2-C4-S5 151°; C7-C8-C9-C10 -58°; C9-C10-C11-N12 179°; C11-N12-O13-H34 180°; C1-C2-C14-C15 -44°, 4.73

COCOCc1ccc([N+](=O)[O-])cc1

1: C1-O2-C3-O4 67°; O2-C3-O4-C5 65°; C3-O4-C5-C6 176°; O4-C5-C6-C7 -10°; C8-C9-N10-O11 178°, 0.00
2: C1-O2-C3-O4 -68°; O2-C3-O4-C5 -68°; C3-O4-C5-C6 -75°; O4-C5-C6-C7 -36°; C8-C9-N10-O11 -1°, 0.01
3: C1-O2-C3-O4 67°; O2-C3-O4-C5 62°; C3-O4-C5-C6 66°; O4-C5-C6-C7 -119°; C8-C9-N10-O11 2°, 0.02
4: C1-O2-C3-O4 66°; O2-C3-O4-C5 65°; C3-O4-C5-C6 175°; O4-C5-C6-C7 163°; C8-C9-N10-O11 0°, 0.02
5: C1-O2-C3-O4 69°; O2-C3-O4-C5 62°; C3-O4-C5-C6 -94°; O4-C5-C6-C7 -63°; C8-C9-N10-O11 2°, 0.39

C#C[C@@H]1O[C@@H](C=C)C[C@@H]1Br

1: O4-C5-C6-C7 6°, 0.00
2: O4-C5-C6-C7 -122°, 0.01
3: O4-C5-C6-C7 -125°, 0.56
4: O4-C5-C6-C7 4°, 0.66
5: O4-C5-C6-C7 138°, 1.59

C#C[C@@H]1O[C@@H](C=C)C[C@H]1Br

1: O4-C5-C6-C7 -122°, 0.00
2: O4-C5-C6-C7 6°, 0.59
3: O4-C5-C6-C7 -125°, 0.80
4: O4-C5-C6-C7 5°, 1.10
5: O4-C5-C6-C7 133°, 1.89

C#C[C@@H]1O[C@H](C=C)C[C@@H]1Br

1: O4-C5-C6-C7 122°, 0.00
2: O4-C5-C6-C7 -7°, 0.44
3: O4-C5-C6-C7 122°, 1.22
4: O4-C5-C6-C7 -141°, 1.38
5: O4-C5-C6-C7 -6°, 1.71